Bond lengths and angles, computed (gas phase, atoms numbered as in the SMILES, hydrogens last):

C=CO[C@H](/C=C/C)c1ccc(C(F)(F)F)cc1

bond	length (Å)
C1=C2	1.333
C2-O3	1.358
O3-C4	1.428
C4-C5	1.502
C5=C6	1.332
C6-C7	1.494
C4-C8	1.508
C8:C9	1.392
C9:C10	1.388
C10:C11	1.391
C11-C12	1.499
C12-F13	1.342
C12-F14	1.337
C12-F15	1.338
C11:C16	1.390
C16:C17	1.389
C17:C8	1.392
C1-H18	1.078
C1-H19	1.078
C2-H20	1.081
C4-H21	1.096
C5-H22	1.085
C6-H23	1.085
C7-H24	1.090
C7-H25	1.091
C7-H26	1.088
C9-H27	1.081
C10-H28	1.080
C16-H29	1.080
C17-H30	1.083

angle	value (degrees)
C1-C2-O3	128.4
C2-O3-C4	116.9
O3-C4-C5	105.6
O3-C4-C8	112.0
C5-C4-C8	113.6
C4-C5-C6	125.7
C5-C6-C7	123.9
C4-C8-C9	120.6
C4-C8-C17	120.0
C9-C8-C17	119.4
C8-C9-C10	120.3
C9-C10-C11	119.8
C10-C11-C12	119.9
C10-C11-C16	120.4

C=CO[C@H](/C=C/C1CC1)C(F)F

bond	length (Å)
C1=C2	1.332
C2-O3	1.360
O3-C4	1.413
C4-C5	1.501
C5=C6	1.333
C6-C7	1.469
C7-C8	1.510
C8-C9	1.496
C4-C10	1.518
C10-F11	1.358
C10-F12	1.353
C9-C7	1.510
C1-H13	1.078
C1-H14	1.078
C2-H15	1.080
C4-H16	1.095
C5-H17	1.083
C6-H18	1.086
C7-H19	1.081
C8-H20	1.079
C8-H21	1.080
C9-H22	1.080
C9-H23	1.079
C10-H24	1.089

angle	value (degrees)
C1-C2-O3	127.8
C2-O3-C4	117.3
O3-C4-C5	113.7
O3-C4-C10	104.4
C5-C4-C10	110.8
C4-C5-C6	123.8
C5-C6-C7	124.5
C6-C7-C8	118.6
C6-C7-C9	118.6
C8-C7-C9	59.4
C7-C8-C9	60.3
C8-C9-C7	60.3
C4-C10-F11	109.1
C4-C10-F12	110.2

C=CO[C@H](/C=C\C1CC1)C(F)F

bond	length (Å)
C1=C2	1.333
C2-O3	1.359
O3-C4	1.421
C4-C5	1.496
C5=C6	1.335
C6-C7	1.471
C7-C8	1.510
C8-C9	1.495
C4-C10	1.518
C10-F11	1.357
C10-F12	1.353
C9-C7	1.514
C1-H13	1.078
C1-H14	1.078
C2-H15	1.080
C4-H16	1.092
C5-H17	1.082
C6-H18	1.086
C7-H19	1.080
C8-H20	1.080
C8-H21	1.079
C9-H22	1.079
C9-H23	1.080
C10-H24	1.089

angle	value (degrees)
C1-C2-O3	128.2
C2-O3-C4	116.7
O3-C4-C5	111.9
O3-C4-C10	104.3
C5-C4-C10	112.3
C4-C5-C6	125.5
C5-C6-C7	127.4
C6-C7-C8	118.2
C6-C7-C9	117.9
C8-C7-C9	59.3
C7-C8-C9	60.5
C8-C9-C7	60.2
C4-C10-F11	108.8
C4-C10-F12	111.0

C=CO[C@H](/C=C/C1CC1)CCl

bond	length (Å)
C1=C2	1.333
C2-O3	1.358
O3-C4	1.428
C4-C5	1.495
C5=C6	1.332
C6-C7	1.479
C7-C8	1.498
C8-C9	1.503
C4-C10	1.521
C10-Cl11	1.777
C9-C7	1.510
C1-H12	1.077
C1-H13	1.078
C2-H14	1.080
C4-H15	1.093
C5-H16	1.085
C6-H17	1.087
C7-H18	1.082
C8-H19	1.078
C8-H20	1.079
C9-H21	1.080
C9-H22	1.079
C10-H23	1.085
C10-H24	1.086

angle	value (degrees)
C1-C2-O3	128.4
C2-O3-C4	117.5
O3-C4-C5	111.2
O3-C4-C10	103.2
C5-C4-C10	112.6
C4-C5-C6	123.7
C5-C6-C7	125.7
C6-C7-C8	121.5
C6-C7-C9	118.8
C8-C7-C9	60.0
C7-C8-C9	60.4
C8-C9-C7	59.6
C4-C10-Cl11	110.8